Geometry of N#C[C@H]1C[C@@H](CO)CO1, C6H9NO2 (calculated, gas phase, Å, at the energy minimum)

Rotational constants (GHz): 2.488, 1.255, 1.084

18
N#C[C@H]1C[C@@H](CO)CO1 C6H9NO2
N 0.0640 -2.8510 1.2163
C 0.6161 -2.1545 0.4764
C 1.2796 -1.2227 -0.4677
C 0.2424 -0.4549 -1.2939
C -0.0765 0.7607 -0.4037
C -1.4638 0.6886 0.1943
O -1.6120 1.8215 1.0375
C 1.0144 0.7120 0.6808
O 1.9920 -0.2306 0.2280
H 1.9854 -1.7886 -1.0703
H 0.7078 -0.1454 -2.2259
H -0.6356 -1.0556 -1.5261
H 0.0024 1.6826 -0.9771
H -2.2152 0.6934 -0.6005
H -1.5703 -0.2406 0.7640
H -2.4481 1.7543 1.5003
H 0.5917 0.3752 1.6311
H 1.5259 1.6555 0.8363